**Conformers, calculated (isolated molecules, atoms numbered as in the SMILES, hydrogens last, ±0.1 kcal/mol)**

C1CC[C@]23NCS[C@@H]2SO[C@H]3NC1:

| conformer | shape | energy above the lowest (kcal/mol) |
| --- | --- | --- |
| 1 | differs in other angles | 0.00 |
| 2 | differs in other angles | 1.36 |
| 3 | differs in other angles | 6.18 |

C1CC[C@]23NCS[C@@H]2SO[C@@H]3NC1:

| conformer | shape | energy above the lowest (kcal/mol) |
| --- | --- | --- |
| 1 | differs in other angles | 0.00 |
| 2 | differs in other angles | 2.12 |
| 3 | differs in other angles | 3.28 |
| 4 | differs in other angles | 4.95 |
| 5 | differs in other angles | 4.97 |